Computed isomers (isolated molecules, 298.15 K)

**C7H7N7OS (±3 kJ/mol)**

| isomer | ΔH relative to the lowest isomer listed (kJ/mol) |
| --- | --- |
| CSc1[nH]nnc1C(=O)Nc1nccnn1 | 128.8 |
| NC(=O)[C@H](Cc1cnnnc1)c1nnns1 | 216.7 |
| CN(C(=O)Nc1cnncn1)c1ncsn1 | 0.0 |

**C13H16O2 (±1 kJ/mol)**

| isomer | ΔH relative to the lowest isomer listed (kJ/mol) |
| --- | --- |
| O/C(=C/C1CCC1)COc1ccccc1 | 5.6 |
| O/C(=C\C1CCC1)COc1ccccc1 | 0.0 |

**C4H8N4O3S (±2 kJ/mol)**

| isomer | ΔH relative to the lowest isomer listed (kJ/mol) |
| --- | --- |
| CN(C)c1onnc1S(N)(=O)=O | 76.6 |
| CCOc1n[nH]nc1S(N)(=O)=O | 0.0 |